Geometry and vibrations, computed (isolated molecules, Å, at the energy minimum)

O=C(CCO)C(=O)c1ccc(Cl)cc1, C10H9ClO3:

Frequencies (harmonic, cm-1): 25, 37, 47, 83, 122, 156, 195, 229, 256, 264, 319, 360, 376, 413, 444, 482, 488, 529, 618, 639, 670, 707, 744, 773, 844, 858, 869, 916, 968, 980, 1000, 1034, 1059, 1100, 1114, 1126, 1129, 1199, 1205, 1252, 1306, 1318, 1333, 1398, 1405, 1429, 1433, 1444, 1513, 1527, 1613, 1638, 1719, 1752, 3032, 3040, 3094, 3115, 3206, 3213, 3219, 3230, 3822
Zero-point energy: 107.8 kcal/mol
Entropy at 298.15 K (vibrations below 60 cm^-1 counted as 60): 483.6 J/(mol K)
Rotational constants (GHz): 1.617, 0.247, 0.221

23
O=C(CCO)C(=O)c1ccc(Cl)cc1
O 1.4256 -0.3264 1.2771
Cl -3.9330 3.8487 0.1028
C -2.6214 2.7597 -0.1687
C -1.1551 1.0454 0.6366
H -2.7138 1.9524 1.8124
H 0.6030 -2.7362 -0.4094
H 2.0853 -2.1727 -1.1487
H -0.4523 1.8220 -2.5842
C 1.5408 -2.2112 -0.2035
H -2.3385 3.4074 -2.1937
H 1.4943 -2.2057 2.4465
O 1.0605 -0.0345 -2.0296
H 3.2617 -2.4024 1.0670
C -2.2124 1.9187 0.8570
H -0.8264 0.4011 1.4368
C -0.9506 1.8648 -1.6265
H 2.5723 -3.9361 0.5360
C 1.1918 -0.8033 0.1857
C -1.9982 2.7434 -1.4135
O 1.5796 -3.0846 2.0679
C 0.5800 0.0698 -0.9180
C -0.5187 1.0127 -0.6055
C 2.3255 -2.9330 0.8758

O=C(CF)C(=O)c1ccccc1, C9H7FO2:

Frequencies (harmonic, cm-1): 28, 41, 103, 124, 161, 235, 282, 312, 352, 406, 421, 457, 584, 623, 676, 687, 702, 790, 798, 865, 894, 957, 1002, 1011, 1017, 1018, 1048, 1105, 1108, 1163, 1178, 1204, 1263, 1318, 1334, 1358, 1419, 1476, 1484, 1529, 1626, 1647, 1711, 1792, 3064, 3119, 3187, 3198, 3207, 3213, 3236
Zero-point energy: 88.0 kcal/mol
Entropy at 298.15 K (vibrations below 60 cm^-1 counted as 60): 426.6 J/(mol K)
Rotational constants (GHz): 2.460, 0.502, 0.427

19
O=C(CF)C(=O)c1ccccc1
C -0.6242 -0.5910 2.4190
C 1.3404 -0.7758 -1.5582
C -0.2136 0.3501 0.2386
H -0.5076 -1.4011 3.1242
H -2.0360 2.4806 2.1485
O 2.0751 -1.3322 -0.7834
C 0.3195 0.2920 -1.1405
C -1.4859 1.5940 1.8681
H 0.3998 -1.2745 -3.4212
O 0.0012 1.0873 -2.0060
H -1.0507 2.2854 -0.1236
C -1.3312 0.5500 2.7783
C -0.9355 1.4925 0.6013
C -0.0584 -0.6943 1.1535
H 0.5014 -1.5753 0.8836
F 2.2712 -2.0155 -3.3385
H 1.7062 -0.0925 -3.5549
C 1.3919 -1.0075 -3.0546
H -1.7634 0.6277 3.7658

O=C(CF)C(=O)c1ccco1, C7H5FO3:

Frequencies (harmonic, cm-1): 31, 70, 119, 129, 163, 240, 297, 320, 390, 428, 604, 605, 618, 725, 769, 782, 869, 872, 901, 919, 949, 1010, 1039, 1109, 1127, 1175, 1212, 1259, 1263, 1346, 1418, 1438, 1473, 1505, 1600, 1707, 1796, 3068, 3118, 3267, 3288, 3295
Zero-point energy: 69.1 kcal/mol
Entropy at 298.15 K (vibrations below 60 cm^-1 counted as 60): 410.6 J/(mol K)
Rotational constants (GHz): 3.106, 0.611, 0.512

16
O=C(CF)C(=O)c1ccco1
C -2.5754 -1.5720 0.0898
C 2.2136 2.0155 -0.7179
H -3.5716 -1.8218 -0.2260
H 0.3323 -1.4098 1.5702
O 1.9473 0.2355 0.8630
O -1.9854 -0.5615 -0.5775
H -1.9775 -2.8819 1.7247
F 3.4485 2.1714 -0.1521
C -0.5567 -1.3144 0.9753
H 1.6428 2.9383 -0.6156
C -0.7459 -0.4054 -0.0314
O -0.2899 1.3555 -1.5275
C 1.4769 0.8823 -0.0368
C 0.0747 0.6446 -0.6087
C -1.7541 -2.0748 1.0510
H 2.3203 1.7986 -1.7806

O=C(CO)C(=O)B(O)O, C3H5BO5:

Frequencies (harmonic, cm-1): 47, 81, 105, 142, 230, 264, 301, 343, 359, 386, 489, 548, 612, 626, 713, 748, 804, 888, 992, 1041, 1085, 1138, 1227, 1247, 1326, 1374, 1457, 1479, 1520, 1712, 1745, 3026, 3058, 3760, 3778, 3831
Zero-point energy: 60.7 kcal/mol
Entropy at 298.15 K (vibrations below 60 cm^-1 counted as 60): 401.6 J/(mol K)
Rotational constants (GHz): 3.410, 0.964, 0.755

14
O=C(CO)C(=O)B(O)O
O -0.2948 -0.6822 -2.9881
H -0.7872 2.1444 0.7113
C -0.1403 0.0076 -0.6969
O 0.3783 0.5480 3.1585
H -0.6523 0.2102 -2.9119
O -0.6573 1.0634 -1.0120
H 0.7561 -0.3354 3.1901
B -0.0066 0.8682 1.9081
O -0.5672 2.0610 1.6459
C 0.2429 -0.2500 0.7600
C 0.1355 -1.0611 -1.7143
O 0.7430 -1.3270 1.0378
H 1.2101 -1.2678 -1.7019
H -0.3601 -1.9792 -1.3866

O=C(CO)C(=O)C(F)F, C4H4F2O3:

Frequencies (harmonic, cm-1): 38, 64, 99, 133, 201, 287, 314, 318, 343, 428, 515, 559, 670, 781, 872, 920, 1008, 1122, 1139, 1190, 1248, 1251, 1328, 1377, 1422, 1460, 1483, 1765, 1800, 3018, 3060, 3120, 3757
Zero-point energy: 53.0 kcal/mol
Entropy at 298.15 K (vibrations below 60 cm^-1 counted as 60): 400.9 J/(mol K)
Rotational constants (GHz): 3.473, 0.937, 0.803

13
O=C(CO)C(=O)C(F)F
O 0.9042 -1.5194 0.8318
C 0.5976 -1.3665 -1.5528
H -1.5569 2.2323 0.6318
O -1.1210 2.1609 1.4893
C -0.2743 1.0527 1.4284
F 1.2671 -2.5253 -1.5937
C 0.4352 -0.9167 -0.0961
O -1.1201 0.7388 -0.7760
C -0.3867 0.3516 0.1060
F 1.3380 -0.4160 -2.1776
H -0.5052 0.3340 2.2190
H -0.3512 -1.4693 -2.0749
H 0.7732 1.3431 1.5649

O=C(CO)C(=O)C1CCC1, C7H10O3:

Frequencies (harmonic, cm-1): 36, 46, 109, 111, 132, 210, 278, 309, 342, 348, 432, 499, 609, 679, 730, 786, 795, 854, 908, 943, 960, 968, 991, 1035, 1075, 1128, 1146, 1210, 1224, 1236, 1245, 1251, 1264, 1280, 1283, 1322, 1399, 1459, 1482, 1487, 1493, 1519, 1756, 1764, 3030, 3061, 3065, 3074, 3080, 3090, 3129, 3141, 3148, 3744
Zero-point energy: 102.5 kcal/mol
Entropy at 298.15 K (vibrations below 60 cm^-1 counted as 60): 421.0 J/(mol K)
Rotational constants (GHz): 3.261, 0.718, 0.628

20
O=C(CO)C(=O)C1CCC1
C 0.7522 -0.2058 0.3415
C 0.6965 1.4399 -1.6744
C -0.7433 1.9455 -1.9162
O -0.8484 -1.9675 0.5863
O -0.0103 -2.8862 2.9302
H -0.7092 -3.1034 2.3009
H 0.6757 -0.9438 3.0565
H -0.9251 3.0130 -1.8266
H -1.2282 1.5837 0.1896
C 0.6923 -1.8068 2.3851
H -0.0753 -0.6253 -1.5683
H 1.7448 -2.0579 2.2263
C -1.2202 1.0437 -0.7570
O 1.7139 0.3260 0.8520
C 0.1022 0.2362 -0.9254
H -1.1331 1.5946 -2.8698
H 1.3176 1.2310 -2.5412
H 1.2436 2.0801 -0.9849
C 0.1035 -1.3902 1.0647
H -2.1491 0.4931 -0.8691